# Enthalpies of isomers, computed (gas phase, 298.15 K)

## C11H21N (±0.5 kcal/mol)

isomer                          relative enthalpy (kcal/mol)
CN(C)[C@@H]1CCCC[C@H]1C1CC1     36.8
CC(C)[C@@H]1CCC[C@H](C2CC2)N1   24.8
C1CC[C@@H]2CCCNC[C@@H]2CC1      17.1
CC(C)N1CCC[C@@H]2CCC[C@@H]21    12.4
CC[C@@H]1CC[C@H]2NCCC[C@@H]2C1  0.0

## C9H14N4O2S (±0.7 kcal/mol)

isomer                                     relative enthalpy (kcal/mol)
COc1cc(/N=N/[C@@H]2NCCCCS2)on1             62.9
CC(=O)[C@@]1(C[C@@H](S)n2ccnn2)CCON1       45.1
O=S(=O)(c1ccncn1)[C@@H]1CCCCNN1            22.0
CC(C)Oc1nc(SCN)cnc1/C=N/O                  20.0
C=Cc1nc(C(C)(C)C)nnc1S(N)(=O)=O            15.6
O=S(=O)(Nc1cncnn1)C1CCCCC1                 2.7
CNc1nccc(S(=O)(=O)NC2CCC2)n1               0.5
c1nc(O[C@@H]2OC[C@@H]3CCCN[C@H]3S2)n[nH]1  0.0

## C15H19Cl (±0.3 kcal/mol)

isomer                                 relative enthalpy (kcal/mol)
C=C[C@@H](CCl)C[C@@H](C=C)c1ccc(C)cc1  0.6
C=C[C@@H](CCl)C[C@H](C=C)c1ccc(C)cc1   0.0

## C7H12O3 (±0.2 kcal/mol)

isomer                       relative enthalpy (kcal/mol)
CC[C@@H]1C[C@@H](CO)C(=O)O1  0.6
CC[C@@H]1C[C@H](CO)C(=O)O1   0.0

## C6H6BrNO3 (±0.5 kcal/mol)

isomer                    relative enthalpy (kcal/mol)
COCc1oc(Br)nc1C=O         36.0
O=C(O)[C@@H](NBr)c1ccco1  27.4
COc1[nH]c(C=O)c(Br)c1O    26.8
N#CCCC(=O)OC(=O)CBr       0.0

## C5H10N2O3 (±0.5 kcal/mol)

isomer                         relative enthalpy (kcal/mol)
C[C@@H](CC[N+](=O)[O-])C(N)=O  46.0
COCN(C=O)CC(N)=O               0.0

## C8H18OSi (±0.2 kcal/mol)

isomer                  relative enthalpy (kcal/mol)
COC/C(C)=C\[Si](C)(C)C  0.3
COC/C(C)=C/[Si](C)(C)C  0.0

## C9H6Cl2FN7O5 (±0.3 kcal/mol)

isomer                                                                relative enthalpy (kcal/mol)
N#Cc1nnc(C(N)=O)c2c1[C@@H](O[C@@](F)(Cl)[N+](=O)[O-])[C@@](Cl)(NN)O2  2.4
N#Cc1nnc(C(N)=O)c2c1[C@@H](O[C@](F)(Cl)[N+](=O)[O-])[C@@](Cl)(NN)O2   1.3
N#Cc1nnc(C(N)=O)c2c1[C@@H](O[C@@](F)(Cl)[N+](=O)[O-])[C@](Cl)(NN)O2   1.2
N#Cc1nnc(C(N)=O)c2c1[C@@H](O[C@](F)(Cl)[N+](=O)[O-])[C@](Cl)(NN)O2    0.0